Geometry, computed (isolated molecules, Å, at the energy minimum)

CS(=O)(=O)c1cccc(OCCl)c1, C8H9ClO3S

Rotational constants (GHz): 0.944, 0.415, 0.319

22
C8H9ClO3S
C -0.0821 -1.0141 1.3218
C -1.9313 0.3662 -0.2480
S -0.0153 1.9584 -1.3613
C -2.3509 -0.6631 0.5918
C 0.3629 0.0042 0.4905
O 1.1996 2.4893 -0.8166
H 1.1770 0.3623 -2.6192
C -1.4342 -1.3521 1.3689
C -0.5812 0.6777 -0.2830
H -0.4948 0.6030 -3.2284
H 0.7607 1.8384 -3.5385
H 2.2089 -0.3221 2.3102
C 2.0661 -1.3968 2.2285
H -2.6290 0.9299 -0.8492
O -1.1255 2.8161 -1.6516
C 0.3977 1.0860 -2.8414
Cl 3.0073 -1.9365 0.7999
O 0.7296 -1.7460 2.1478
H 1.4008 0.2914 0.4209
H -1.7441 -2.1486 2.0297
H -3.3979 -0.9231 0.6453
H 2.4758 -1.9205 3.0819

CS(=O)(=O)c1cccc(OCN)c1, C8H11NO3S

Rotational constants (GHz): 1.241, 0.415, 0.336

24
C8H11NO3S
O 0.6010 -1.9637 1.3578
H -0.3711 -4.2256 2.1624
S -1.1410 1.7065 -1.8033
H -1.5744 2.7940 0.2433
H -0.3777 -3.1800 3.4235
C 0.8110 -0.9570 0.4765
C 2.4711 0.3320 -0.7174
H -1.2505 -0.4232 0.0347
H -1.2563 -2.5906 0.7069
H -2.0758 3.7352 -1.1920
N -0.8216 -3.4077 2.5460
O -0.6744 2.1627 -3.0789
H 3.5089 0.5329 -0.9412
H -1.2676 -1.4540 2.0776
C 0.1509 0.7737 -1.0414
C 2.1483 -0.6661 0.1855
H 1.6997 1.8298 -2.0784
C -0.7665 -2.3192 1.6422
C -0.2038 -0.2279 -0.1382
C 1.4695 1.0675 -1.3490
C -1.2924 3.1207 -0.7535
O -2.3562 0.9528 -1.6943
H -0.3474 3.6559 -0.7426
H 2.9163 -1.2486 0.6737

CS(=O)(=O)c1cccc(OCS)c1, C8H10O3S2

Rotational constants (GHz): 0.945, 0.418, 0.323

23
C8H10O3S2
H -3.1976 -2.5907 -0.1012
H 2.4276 -0.2872 -1.8905
C 0.5135 -0.1719 -0.0926
H -3.1949 -0.9349 0.5751
H 1.4789 2.8500 1.0745
O 2.0000 1.5331 -0.9964
C -0.5000 0.2759 2.0782
C -0.3079 -0.5369 0.9728
C 0.9673 1.8984 1.0618
C 1.1549 1.0590 -0.0385
C 0.1536 1.5064 2.1115
C -2.6355 -1.6644 -0.0036
H 0.9620 1.9665 -3.7274
H 0.0289 2.1602 2.9624
H 0.6316 -0.8606 -0.9144
S 0.8133 0.7087 -3.3000
O -0.3908 -2.9571 0.0356
H -1.1286 -0.0581 2.8899
O -1.5300 -2.4750 2.1987
H 3.0707 1.1840 -2.6394
H -2.3675 -1.2734 -0.9813
C 2.2088 0.7492 -2.1474
S -1.1583 -2.0813 0.8725